Bond strengths, calculated (gas phase, 298.15 K, ±2 kJ/mol):

CC(=O)OCNC(=O)NCC(=O)O

| bond | radicals formed | bond dissociation enthalpy (kJ/mol) |
| --- | --- | --- |
| O-H | CC(=O)OCNC(=O)NCC([O])=O + hydrogen atom, [H] | 464 |
| C-O | CC(=O)OCNC(=O)NC[C]=O + hydroxyl radical, [OH] | 457 |
| N-H | CC(=O)OC[N]C(=O)NCC(=O)O + hydrogen atom, [H] | 453 |
| N-H | CC(=O)OCNC(=O)[N]CC(=O)O + hydrogen atom, [H] | 443 |
| C-O | acetyl radical, C[C]=O + [O]CNC(=O)NCC(=O)O | 423 |
| C-H | [CH2]C(=O)OCNC(=O)NCC(=O)O + hydrogen atom, [H] | 413 |
| C-H | CC(=O)O[CH]NC(=O)NCC(=O)O + hydrogen atom, [H] | 413 |
| C-N | CC(=O)OC[NH] + O=[C]NCC(=O)O | 410 |
| C-N | CC(=O)OCN[C]=O + [NH]CC(=O)O | 402 |
| C-N | [CH2]OC(C)=O + [NH]C(=O)NCC(=O)O | 400 |
| C-C | methyl radical, [CH3] + O=[C]OCNC(=O)NCC(=O)O | 396 |
| C-N | CC(=O)OCNC([NH])=O + [CH2]C(=O)O | 369 |
| C-O | CC([O])=O + [CH2]NC(=O)NCC(=O)O | 365 |
| C-C | [CH2]NC(=O)NCOC(C)=O + O=[C]O | 363 |
| C-H | CC(=O)OCNC(=O)N[CH]C(=O)O + hydrogen atom, [H] | 348 |

CC(=O)OCNC(=O)NCC(C)(C)C

| bond | radicals formed | bond dissociation enthalpy (kJ/mol) |
| --- | --- | --- |
| N-H | CC(=O)OC[N]C(=O)NCC(C)(C)C + hydrogen atom, [H] | 441 |
| N-H | CC(=O)OCNC(=O)[N]CC(C)(C)C + hydrogen atom, [H] | 434 |
| C-H | [CH2]C(C)(C)CNC(=O)NCOC(C)=O + hydrogen atom, [H] | 427 |
| C-O | acetyl radical, C[C]=O + CC(C)(C)CNC(=O)NC[O] | 424 |
| C-H | [CH2]C(=O)OCNC(=O)NCC(C)(C)C + hydrogen atom, [H] | 412 |
| C-H | CC(=O)O[CH]NC(=O)NCC(C)(C)C + hydrogen atom, [H] | 412 |
| C-N | CC(=O)OC[NH] + CC(C)(C)CN[C]=O | 406 |
| C-N | CC(=O)OCN[C]=O + CC(C)(C)C[NH] | 401 |
| C-H | CC(=O)OCNC(=O)N[CH]C(C)(C)C + hydrogen atom, [H] | 399 |
| C-N | [CH2]OC(C)=O + CC(C)(C)CNC([NH])=O | 396 |
| C-C | methyl radical, [CH3] + CC(C)(C)CNC(=O)NCO[C]=O | 396 |
| C-N | CC(=O)OCNC([NH])=O + [CH2]C(C)(C)C | 392 |
| C-C | C[C](C)CNC(=O)NCOC(C)=O + methyl radical, [CH3] | 369 |
| C-O | CC([O])=O + [CH2]NC(=O)NCC(C)(C)C | 366 |
| C-C | [CH2]NC(=O)NCOC(C)=O + tert-butyl radical, C[C](C)C | 344 |

CC(=O)OCNC(=O)NCC(C)C

| bond | radicals formed | bond dissociation enthalpy (kJ/mol) |
| --- | --- | --- |
| N-H | CC(=O)OC[N]C(=O)NCC(C)C + hydrogen atom, [H] | 440 |
| N-H | CC(=O)OCNC(=O)[N]CC(C)C + hydrogen atom, [H] | 434 |
| C-H | [CH2]C(C)CNC(=O)NCOC(C)=O + hydrogen atom, [H] | 425 |
| C-O | acetyl radical, C[C]=O + CC(C)CNC(=O)NC[O] | 423 |
| C-H | CC(=O)O[CH]NC(=O)NCC(C)C + hydrogen atom, [H] | 414 |
| C-H | [CH2]C(=O)OCNC(=O)NCC(C)C + hydrogen atom, [H] | 412 |
| C-H | C[C](C)CNC(=O)NCOC(C)=O + hydrogen atom, [H] | 407 |
| C-N | CC(=O)OC[NH] + CC(C)CN[C]=O | 405 |
| C-N | CC(=O)OCN[C]=O + CC(C)C[NH] | 400 |
| C-H | CC(=O)OCNC(=O)N[CH]C(C)C + hydrogen atom, [H] | 398 |
| C-N | [CH2]OC(C)=O + CC(C)CNC([NH])=O | 395 |
| C-C | methyl radical, [CH3] + CC(C)CNC(=O)NCO[C]=O | 395 |
| C-N | CC(=O)OCNC([NH])=O + [CH2]C(C)C | 389 |
| C-C | C[CH]CNC(=O)NCOC(C)=O + methyl radical, [CH3] | 376 |
| C-O | CC([O])=O + [CH2]NC(=O)NCC(C)C | 367 |
| C-C | [CH2]NC(=O)NCOC(C)=O + isopropyl radical, C[CH]C | 346 |

CC(=O)OCNC(=O)NCC(N)=O

| bond | radicals formed | bond dissociation enthalpy (kJ/mol) |
| --- | --- | --- |
| N-H | CC(=O)OCNC(=O)NCC([NH])=O + hydrogen atom, [H] | 481 |
| N-H | CC(=O)OC[N]C(=O)NCC(N)=O + hydrogen atom, [H] | 446 |
| N-H | CC(=O)OCNC(=O)[N]CC(N)=O + hydrogen atom, [H] | 436 |
| C-O | acetyl radical, C[C]=O + NC(=O)CNC(=O)NC[O] | 424 |
| C-N | CC(=O)OCNC(=O)NC[C]=O + amino radical, [NH2] | 420 |
| C-H | CC(=O)O[CH]NC(=O)NCC(N)=O + hydrogen atom, [H] | 413 |
| C-H | [CH2]C(=O)OCNC(=O)NCC(N)=O + hydrogen atom, [H] | 412 |
| C-N | CC(=O)OC[NH] + NC(=O)CN[C]=O | 412 |
| C-N | [CH2]OC(C)=O + [NH]C(=O)NCC(N)=O | 399 |
| C-N | CC(=O)OCN[C]=O + [NH]CC(N)=O | 399 |
| C-C | methyl radical, [CH3] + NC(=O)CNC(=O)NCO[C]=O | 398 |
| C-N | CC(=O)OCNC([NH])=O + [CH2]C(N)=O | 379 |
| C-O | CC([O])=O + [CH2]NC(=O)NCC(N)=O | 365 |
| C-H | CC(=O)OCNC(=O)N[CH]C(N)=O + hydrogen atom, [H] | 364 |
| C-C | [CH2]NC(=O)NCOC(C)=O + N[C]=O | 348 |

CC(=O)OCNC(=O)NCCN

| bond | radicals formed | bond dissociation enthalpy (kJ/mol) |
| --- | --- | --- |
| N-H | CC(=O)OC[N]C(=O)NCCN + hydrogen atom, [H] | 439 |
| N-H | CC(=O)OCNC(=O)[N]CCN + hydrogen atom, [H] | 436 |
| C-O | acetyl radical, C[C]=O + NCCNC(=O)NC[O] | 418 |
| N-H | CC(=O)OCNC(=O)NCC[NH] + hydrogen atom, [H] | 416 |
| C-H | [CH2]C(=O)OCNC(=O)NCCN + hydrogen atom, [H] | 412 |
| C-H | CC(=O)O[CH]NC(=O)NCCN + hydrogen atom, [H] | 409 |
| C-N | CC(=O)OC[NH] + NCCN[C]=O | 402 |
| C-N | CC(=O)OCN[C]=O + [NH]CCN | 399 |
| C-H | CC(=O)OCNC(=O)N[CH]CN + hydrogen atom, [H] | 397 |
| C-N | [CH2]OC(C)=O + [NH]C(=O)NCCN | 393 |
| C-C | methyl radical, [CH3] + NCCNC(=O)NCO[C]=O | 392 |
| C-N | CC(=O)OCNC([NH])=O + [CH2]CN | 391 |
| C-H | CC(=O)OCNC(=O)NC[CH]N + hydrogen atom, [H] | 389 |
| C-N | [CH2]CNC(=O)NCOC(C)=O + amino radical, [NH2] | 365 |
| C-O | CC([O])=O + [CH2]NC(=O)NCCN | 362 |
| C-C | [CH2]NC(=O)NCOC(C)=O + [CH2]N | 325 |

CC(=O)OCNC(=O)NCCc1ccccc1

| bond | radicals formed | bond dissociation enthalpy (kJ/mol) |
| --- | --- | --- |
| C-H | CC(=O)OCNC(=O)NCCc1cc[c]cc1 + hydrogen atom, [H] | 472 |
| C-H | CC(=O)OCNC(=O)NCCc1c[c]ccc1 + hydrogen atom, [H] | 471 |
| C-H | CC(=O)OCNC(=O)NCCc1[c]cccc1 + hydrogen atom, [H] | 470 |
| N-H | CC(=O)OC[N]C(=O)NCCc1ccccc1 + hydrogen atom, [H] | 447 |
| C-C | [CH2]CNC(=O)NCOC(C)=O + phenyl radical, [c]1ccccc1 | 440 |
| N-H | CC(=O)OCNC(=O)[N]CCc1ccccc1 + hydrogen atom, [H] | 439 |
| C-O | acetyl radical, C[C]=O + [O]CNC(=O)NCCc1ccccc1 | 423 |
| C-H | CC(=O)O[CH]NC(=O)NCCc1ccccc1 + hydrogen atom, [H] | 416 |
| C-H | [CH2]C(=O)OCNC(=O)NCCc1ccccc1 + hydrogen atom, [H] | 409 |
| C-N | CC(=O)OC[NH] + O=[C]NCCc1ccccc1 | 409 |
| C-N | CC(=O)OCN[C]=O + [NH]CCc1ccccc1 | 407 |
| C-N | [CH2]OC(C)=O + [NH]C(=O)NCCc1ccccc1 | 399 |
| C-C | methyl radical, [CH3] + O=[C]OCNC(=O)NCCc1ccccc1 | 396 |
| C-N | CC(=O)OCNC([NH])=O + [CH2]Cc1ccccc1 | 396 |
| C-H | CC(=O)OCNC(=O)N[CH]Cc1ccccc1 + hydrogen atom, [H] | 395 |
| C-H | CC(=O)OCNC(=O)NC[CH]c1ccccc1 + hydrogen atom, [H] | 383 |
| C-O | CC([O])=O + [CH2]NC(=O)NCCc1ccccc1 | 366 |
| C-C | [CH2]NC(=O)NCOC(C)=O + benzyl radical, [CH2]c1ccccc1 | 308 |

CC(=O)OCNC(=O)NCF

| bond | radicals formed | bond dissociation enthalpy (kJ/mol) |
| --- | --- | --- |
| C-F | [CH2]NC(=O)NCOC(C)=O + fluorine atom, [F] | 463 |
| N-H | CC(=O)OC[N]C(=O)NCF + hydrogen atom, [H] | 450 |
| N-H | CC(=O)OCNC(=O)[N]CF + hydrogen atom, [H] | 445 |
| C-O | acetyl radical, C[C]=O + [O]CNC(=O)NCF | 425 |
| C-H | CC(=O)OCNC(=O)N[CH]F + hydrogen atom, [H] | 418 |
| C-H | CC(=O)O[CH]NC(=O)NCF + hydrogen atom, [H] | 414 |
| C-N | CC(=O)OC[NH] + O=[C]NCF | 413 |
| C-H | [CH2]C(=O)OCNC(=O)NCF + hydrogen atom, [H] | 412 |
| C-N | CC(=O)OCNC([NH])=O + [CH2]F | 411 |
| C-N | [CH2]OC(C)=O + [NH]C(=O)NCF | 404 |
| C-N | CC(=O)OCN[C]=O + [NH]CF | 400 |
| C-C | methyl radical, [CH3] + O=[C]OCNC(=O)NCF | 398 |
| C-O | CC([O])=O + [CH2]NC(=O)NCF | 367 |

CC(=O)OCNC(=O)NC[N+](=O)[O-]

| bond | radicals formed | bond dissociation enthalpy (kJ/mol) |
| --- | --- | --- |
| N-H | CC(=O)OC[N]C(=O)NC[N+](=O)[O-] + hydrogen atom, [H] | 462 |
| N-H | CC(=O)OCNC(=O)[N]C[N+](=O)[O-] + hydrogen atom, [H] | 455 |
| C-O | acetyl radical, C[C]=O + [O]CNC(=O)NC[N+](=O)[O-] | 430 |
| C-N | CC(=O)OC[NH] + O=[C]NC[N+](=O)[O-] | 427 |
| C-H | CC(=O)O[CH]NC(=O)NC[N+](=O)[O-] + hydrogen atom, [H] | 419 |
| C-H | [CH2]C(=O)OCNC(=O)NC[N+](=O)[O-] + hydrogen atom, [H] | 415 |
| C-N | [CH2]OC(C)=O + [NH]C(=O)NC[N+](=O)[O-] | 412 |
| C-N | CC(=O)OCN[C]=O + [NH]C[N+](=O)[O-] | 407 |
| C-C | methyl radical, [CH3] + O=[C]OCNC(=O)NC[N+](=O)[O-] | 405 |
| C-N | CC(=O)OCNC([NH])=O + [CH2][N+](=O)[O-] | 399 |
| C-H | CC(=O)OCNC(=O)N[CH][N+](=O)[O-] + hydrogen atom, [H] | 374 |
| C-O | CC([O])=O + [CH2]NC(=O)NC[N+](=O)[O-] | 372 |
| C-N | [CH2]NC(=O)NCOC(C)=O + O=[N+][O-] | 244 |